**Reaction enthalpies from bond strengths, computed (gas phase, 298.15 K, bond dissociation enthalpies in kJ/mol, ±2 kJ/mol)**

CC(=O)C1NCCC1N + hydrogen sulfide, S -> CC(=O)S + NC1CCNC1
Broken: C-C in CC(=O)C1NCCC1N 325, S-H in hydrogen sulfide, S 380
Formed: C-S in CC(=O)S 310, C-H in NC1CCNC1 381
ΔH = 705 - 691 = 14 kJ/mol

N#CC1CCC1CCO + bromine, BrBr -> N#CC1CCC1Br + OCCBr
Broken: C-C in N#CC1CCC1CCO 391, Br-Br in bromine, BrBr 192
Formed: C-Br in N#CC1CCC1Br 303, C-Br in OCCBr 303
ΔH = 583 - 606 = -23 kJ/mol

COCN=CCO + chloromethane, CCl -> CC=NCOC + OCCl
Broken: C-C in COCN=CCO 377, C-Cl in chloromethane, CCl 350
Formed: C-C in CC=NCOC 383, C-Cl in OCCl 348
ΔH = 727 - 731 = -4 kJ/mol

COCNS(=O)(=O)CF + hydrogen fluoride, F -> fluoromethane, CF + O=S(=O)(CF)NCO
Broken: C-O in COCNS(=O)(=O)CF 356, F-H in hydrogen fluoride, F 570
Formed: C-F in fluoromethane, CF 461, O-H in O=S(=O)(CF)NCO 450
ΔH = 926 - 911 = 15 kJ/mol